## Acidities of C#CCSCN, computed (gas phase, 298.15 K, ±1.8 kJ/mol)

ion formed: atom; deprotonation enthalpy (kJ/mol)
[C-]#CCSCN: C; 1541